## Enthalpies of isomers (calculated, gas phase, 298.15 K, from a machine-learned potential, ±0.011 eV)

### C18H35NO

isomer	relative enthalpy (eV)
CC(C)(C)N1CCCC[C@@H](OC[C@H]2CC[C@@H](C)CC2)C1	0.067
CC(C)(C)N1CCCC[C@@H](OC[C@H]2CC[C@H](C)CC2)C1	0.000

### C9H7F3O3S

isomer	relative enthalpy (eV)
O=C(/C=C(/O)OC(F)(F)F)Cc1cccs1	0.623
O=C(/C=C(\O)OC(F)(F)F)Cc1cccs1	0.000

### C12H14N4

isomer	relative enthalpy (eV)
N[C@@H]1CC[C@@H]1Cc1cccc2nncnc12	0.066
N[C@@H]1CC[C@H]1Cc1cccc2nncnc12	0.000

### C13H12O2

isomer	relative enthalpy (eV)
C#C[C@@H]1CC[C@H](Oc2ccccc2)C1=O	0.012
C#C[C@@H]1CC[C@@H](Oc2ccccc2)C1=O	0.000